## Electron affinities of radicals, computed (isolated molecules, 298.15 K, ±0.03 eV)

{"radical": "[CH2]C(=O)OC1CN(N(C)C)CCO1", "anion": "[CH2-]C(=O)OC1CN(N(C)C)CCO1", "electron_affinity_ev": 1.929}
{"radical": "[O]c1ccc2ccc(C3CC3)nc2c1", "anion": "[O-]c1ccc2ccc(C3CC3)nc2c1", "electron_affinity_ev": 2.606}
{"radical": "[CH2]S(=O)(=O)C1CCN(S(C)(=O)=O)CC1", "anion": "[CH2-]S(=O)(=O)C1CCN(S(C)(=O)=O)CC1", "electron_affinity_ev": 2.701}
{"radical": "CS(=O)(=O)[C]1CCN(S(C)(=O)=O)CC1", "anion": "CS(=O)(=O)[C-]1CCN(S(C)(=O)=O)CC1", "electron_affinity_ev": 2.297}
{"radical": "[CH2]S(=O)(=O)N1CCC(S(C)(=O)=O)CC1", "anion": "[CH2-]S(=O)(=O)N1CCC(S(C)(=O)=O)CC1", "electron_affinity_ev": 2.531}
{"radical": "[NH]C(=O)NF", "anion": "[NH-]C(=O)NF", "electron_affinity_ev": 3.245}
{"radical": "NC(=O)[N]F", "anion": "NC(=O)[N-]F", "electron_affinity_ev": 2.734}
{"radical": "CCC[N]S(=O)(=O)c1cccc(SC)c1", "anion": "CCC[N-]S(=O)(=O)c1cccc(SC)c1", "electron_affinity_ev": 3.249}
{"radical": "COC(=O)[CH]CCCCC(C)(C)C", "anion": "COC(=O)[CH-]CCCCC(C)(C)C", "electron_affinity_ev": 1.587}
{"radical": "[CH2]C(=O)CC(O)Oc1ccccc1", "anion": "[CH2-]C(=O)CC(O)Oc1ccccc1", "electron_affinity_ev": 2.605}
{"radical": "CC(=O)[CH]C(O)Oc1ccccc1", "anion": "CC(=O)[CH-]C(O)Oc1ccccc1", "electron_affinity_ev": 2.739}
{"radical": "CC(=O)CC([O])Oc1ccccc1", "anion": "CC(=O)CC([O-])Oc1ccccc1", "electron_affinity_ev": 3.276}
{"radical": "C1=C(c2ccccc2)[N]C(C2CO2)=C1", "anion": "c1ccc(-c2ccc(C3CO3)[n-]2)cc1", "electron_affinity_ev": 2.423}
{"radical": "O=C([CH]P(=O)(O)O)Cc1ccccc1", "anion": "O=C([CH-]P(=O)(O)O)Cc1ccccc1", "electron_affinity_ev": 3.454}
{"radical": "[O]P(=O)(O)CC(=O)Cc1ccccc1", "anion": "O=C(Cc1ccccc1)CP(=O)([O-])O", "electron_affinity_ev": 4.629}